Calculated bond dissociation enthalpies (isolated molecules, 298.15 K, ±0.4 kcal/mol):

**OB(O)C1=NNCC1**

| bond | radicals formed | bond dissociation enthalpy (kcal/mol) |
| --- | --- | --- |
| B-O | [OH] (hydroxyl radical) + O[B]C1=NNCC1 | 151.8 |
| C-B | O[B]O + [C]1=NNCC1 | 121.3 |
| O-H | [O]B(O)C1=NNCC1 + [H] (hydrogen atom) | 119.3 |
| N-H | OB(O)C1=N[N]CC1 + [H] (hydrogen atom) | 86.6 |
| C-H | OB(O)C1=NN[CH]C1 + [H] (hydrogen atom) | 89.0 |
| C-H | OB(O)C1=NNC[CH]1 + [H] (hydrogen atom) | 82.1 |

**OCC1=NNCC1**

| bond | radicals formed | bond dissociation enthalpy (kcal/mol) |
| --- | --- | --- |
| C-O | [OH] (hydroxyl radical) + [CH2]C1=NNCC1 | 78.0 |
| C-C | [CH2]O + [C]1=NNCC1 | 102.0 |
| O-H | [O]CC1=NNCC1 + [H] (hydrogen atom) | 106.6 |
| C-H | O[CH]C1=NNCC1 + [H] (hydrogen atom) | 77.8 |
| N-H | OCC1=N[N]CC1 + [H] (hydrogen atom) | 86.5 |
| C-H | OCC1=NN[CH]C1 + [H] (hydrogen atom) | 90.4 |
| C-H | OCC1=NNC[CH]1 + [H] (hydrogen atom) | 83.0 |